## Deprotonation enthalpies, calculated (isolated molecules, 298.15 K, from a machine-learned potential, ±0.5 kcal/mol)

### CC(=O)CS(=O)(=O)NCS(C)(=O)=O

ion formed,atom,deprotonation enthalpy (kcal/mol)
CC(=O)CS(=O)(=O)[N-]CS(C)(=O)=O,N,324.0
CC(=O)[CH-]S(=O)(=O)NCS(C)(=O)=O,C,328.9
CC(=O)CS(=O)(=O)N[CH-]S(C)(=O)=O,C,347.6
[CH2-]S(=O)(=O)CNS(=O)(=O)CC(C)=O,C,349.0

### C#Cc1ccnc(C(C)(C)C)n1

ion formed,atom,deprotonation enthalpy (kcal/mol)
[C-]#Cc1ccnc(C(C)(C)C)n1,C,361.4

### CN(C)C1CC(=O)N1

ion formed,atom,deprotonation enthalpy (kcal/mol)
CN(C)C1CC(=O)[N-]1,N,355.4
CN(C)C1[CH-]C(=O)N1,C,370.3

### C=CC(NC=CSC)OC

ion formed,atom,deprotonation enthalpy (kcal/mol)
C=CC([N-]C=CSC)OC,N,356.0

### O=C(CF)NCCl

ion formed,atom,deprotonation enthalpy (kcal/mol)
O=C(CF)[N-]CCl,N,345.9
O=C([CH-]F)NCCl,C,363.9

### CC(C)(C)C(=O)C1CO1

ion formed,atom,deprotonation enthalpy (kcal/mol)
CC(C)(C)C(=O)[C-]1CO1,C,374.2

### CC(=O)Oc1cc(C(C)C)no1

ion formed,atom,deprotonation enthalpy (kcal/mol)
[CH2-]C(=O)Oc1cc(C(C)C)no1,C,352.3

### NC(=O)C1CCN(C(F)(F)F)C(=O)C1

ion formed,atom,deprotonation enthalpy (kcal/mol)
[NH-]C(=O)C1CCN(C(F)(F)F)C(=O)C1,N,346.1
NC(=O)C1[CH-]C(=O)N(C(F)(F)F)CC1,C,350.5
NC(=O)[C-]1CCN(C(F)(F)F)C(=O)C1,C,359.9

### CN(C)c1cccc(NCN)c1

ion formed,atom,deprotonation enthalpy (kcal/mol)
CN(C)c1cccc([N-]CN)c1,N,362.4
CN(C)c1cccc(NC[NH-])c1,N,383.8

### O=C(CF)CF

ion formed,atom,deprotonation enthalpy (kcal/mol)
O=C([CH-]F)CF,C,355.9